## Computed isomers of C5H8O3 (gas phase, 298.15 K, ±0.008 eV)

isomer: enthalpy above the lowest of these (eV)
- CO[C@H](C=O)/C=C\O: 0.000
- CO[C@H](C=O)/C=C/O: 0.114